Tautomers, calculated (isolated molecules, 298.15 K, machine-learned potential, ±0.6 kcal/mol)

tautomer A,tautomer B,ΔH (A to B) (kcal/mol),ΔG (A to B) (kcal/mol)
CC(=O)CC=CCc1ccccc1,C=C(O)C=CCCc1ccccc1,8.4,9.4
CC(=O)CC=CCc1ccccc1,CC(O)=CC=CCc1ccccc1,6.0,6.4
CC(=O)CC=CCc1ccccc1,CC(=O)C=CCCc1ccccc1,-2.2,-1.8
CC(=O)CC=CCc1ccccc1,C=C(O)CC=CCc1ccccc1,11.0,11.8
CC(=O)Oc1ccncc1C#N,C=C(O)Oc1ccncc1C#N,25.3,25.8